Geometry, computed (gas phase, Å, at the energy minimum):

17
C6H8O2S
C 0.0349 1.4844 0.2915
O 2.3555 0.8945 0.0958
H -1.1760 -3.0240 -1.6607
H 1.1255 0.1374 1.5365
H -1.5823 0.1642 0.7966
H 0.1695 -2.7621 -2.7701
S -1.3503 1.6571 2.6076
C -1.3381 1.2233 0.8440
H -1.0619 2.9513 2.4278
O 0.3231 2.5194 -0.2648
C 1.1022 0.4023 0.4755
C -0.0980 -2.8884 -1.7231
C 0.6898 -0.7758 -0.3018
H 0.3822 -3.7916 -1.3523
C 0.3197 -1.7271 -0.9445
H -2.0761 1.8041 0.2992
H 2.1805 1.7311 -0.3573
SMILES: CC#C[C@@H](O)C(=O)CS

19
C7H10O2
C 0.7581 -1.4228 0.2899
O 0.7971 -1.9153 -2.0363
H 0.9237 2.3253 -1.3859
C 0.5831 -1.0844 -1.1812
H 1.7729 -1.1197 0.5637
C 1.2051 1.3323 -1.0440
O 0.0829 0.4202 -2.9672
H 2.1964 1.1031 -1.4335
H -0.7835 0.5275 -1.1118
H 1.2314 1.3332 0.0447
H -1.5371 0.7232 3.6905
C 0.1893 0.3262 -1.5714
H -2.4137 1.2884 2.2689
C -1.0146 -0.2382 1.8899
H -2.8123 -0.2720 2.9859
H 0.7122 -2.5066 0.3783
H 0.3104 -0.4541 -3.3110
C -0.2057 -0.7755 1.1753
C -1.9957 0.4090 2.7552
SMILES: CC#CCC(=O)[C@@H](C)O